# Torsional profiles, computed (isolated molecules, the rest relaxed at each angle, atoms numbered as in the SMILES, hydrogens last, ±0.4 kJ/mol)

## C#CC/C=C/C=N

{"c4_c5_c6_n7_angle_degrees": -150, "relative_energy_kj_per_mol": 6}
{"c4_c5_c6_n7_angle_degrees": -120, "relative_energy_kj_per_mol": 19}
{"c4_c5_c6_n7_angle_degrees": -90, "relative_energy_kj_per_mol": 24}
{"c4_c5_c6_n7_angle_degrees": -60, "relative_energy_kj_per_mol": 16}
{"c4_c5_c6_n7_angle_degrees": -30, "relative_energy_kj_per_mol": 11}
{"c4_c5_c6_n7_angle_degrees": 0, "relative_energy_kj_per_mol": 13}
{"c4_c5_c6_n7_angle_degrees": 30, "relative_energy_kj_per_mol": 11}
{"c4_c5_c6_n7_angle_degrees": 60, "relative_energy_kj_per_mol": 16}
{"c4_c5_c6_n7_angle_degrees": 90, "relative_energy_kj_per_mol": 24}
{"c4_c5_c6_n7_angle_degrees": 120, "relative_energy_kj_per_mol": 19}
{"c4_c5_c6_n7_angle_degrees": 150, "relative_energy_kj_per_mol": 6}
{"c4_c5_c6_n7_angle_degrees": 180, "relative_energy_kj_per_mol": 0}

## CO[C@@H]1C=CCC1

{"c1_o2_c3_c4_angle_degrees": -150, "relative_energy_kj_per_mol": 3}
{"c1_o2_c3_c4_angle_degrees": -120, "relative_energy_kj_per_mol": 8}
{"c1_o2_c3_c4_angle_degrees": -90, "relative_energy_kj_per_mol": 3}
{"c1_o2_c3_c4_angle_degrees": -60, "relative_energy_kj_per_mol": 0}
{"c1_o2_c3_c4_angle_degrees": -30, "relative_energy_kj_per_mol": 9}
{"c1_o2_c3_c4_angle_degrees": 0, "relative_energy_kj_per_mol": 16}
{"c1_o2_c3_c4_angle_degrees": 30, "relative_energy_kj_per_mol": 9}
{"c1_o2_c3_c4_angle_degrees": 60, "relative_energy_kj_per_mol": 2}
{"c1_o2_c3_c4_angle_degrees": 90, "relative_energy_kj_per_mol": 12}
{"c1_o2_c3_c4_angle_degrees": 120, "relative_energy_kj_per_mol": 22}
{"c1_o2_c3_c4_angle_degrees": 150, "relative_energy_kj_per_mol": 15}
{"c1_o2_c3_c4_angle_degrees": 180, "relative_energy_kj_per_mol": 2}

## C[S@@](=O)[C@@H]1C[C@@H]1Cl

{"c1_s2_c4_c5_angle_degrees": -150, "relative_energy_kj_per_mol": 10}
{"c1_s2_c4_c5_angle_degrees": -120, "relative_energy_kj_per_mol": 4}
{"c1_s2_c4_c5_angle_degrees": -90, "relative_energy_kj_per_mol": 5}
{"c1_s2_c4_c5_angle_degrees": -60, "relative_energy_kj_per_mol": 18}
{"c1_s2_c4_c5_angle_degrees": -30, "relative_energy_kj_per_mol": 33}
{"c1_s2_c4_c5_angle_degrees": 0, "relative_energy_kj_per_mol": 23}
{"c1_s2_c4_c5_angle_degrees": 30, "relative_energy_kj_per_mol": 22}
{"c1_s2_c4_c5_angle_degrees": 60, "relative_energy_kj_per_mol": 26}
{"c1_s2_c4_c5_angle_degrees": 90, "relative_energy_kj_per_mol": 29}
{"c1_s2_c4_c5_angle_degrees": 120, "relative_energy_kj_per_mol": 17}
{"c1_s2_c4_c5_angle_degrees": 150, "relative_energy_kj_per_mol": 0}
{"c1_s2_c4_c5_angle_degrees": 180, "relative_energy_kj_per_mol": 5}

## CC(=O)[C@@H]1CC=CC(=O)C1

{"c1_c2_c4_c5_angle_degrees": -150, "relative_energy_kj_per_mol": 0}
{"c1_c2_c4_c5_angle_degrees": -120, "relative_energy_kj_per_mol": 2}
{"c1_c2_c4_c5_angle_degrees": -90, "relative_energy_kj_per_mol": 2}
{"c1_c2_c4_c5_angle_degrees": -60, "relative_energy_kj_per_mol": 3}
{"c1_c2_c4_c5_angle_degrees": -30, "relative_energy_kj_per_mol": 7}
{"c1_c2_c4_c5_angle_degrees": 0, "relative_energy_kj_per_mol": 11}
{"c1_c2_c4_c5_angle_degrees": 30, "relative_energy_kj_per_mol": 9}
{"c1_c2_c4_c5_angle_degrees": 60, "relative_energy_kj_per_mol": 8}
{"c1_c2_c4_c5_angle_degrees": 90, "relative_energy_kj_per_mol": 6}
{"c1_c2_c4_c5_angle_degrees": 120, "relative_energy_kj_per_mol": 7}
{"c1_c2_c4_c5_angle_degrees": 150, "relative_energy_kj_per_mol": 5}
{"c1_c2_c4_c5_angle_degrees": 180, "relative_energy_kj_per_mol": 0}

## Cc1ccc([C@H]2C=C[C@@H]([SiH3])C=C2)cc1

{"c4_c5_c6_c7_angle_degrees": -150, "relative_energy_kj_per_mol": 11}
{"c4_c5_c6_c7_angle_degrees": -120, "relative_energy_kj_per_mol": 5}
{"c4_c5_c6_c7_angle_degrees": -90, "relative_energy_kj_per_mol": 1}
{"c4_c5_c6_c7_angle_degrees": -60, "relative_energy_kj_per_mol": 0}
{"c4_c5_c6_c7_angle_degrees": -30, "relative_energy_kj_per_mol": 2}
{"c4_c5_c6_c7_angle_degrees": 0, "relative_energy_kj_per_mol": 7}
{"c4_c5_c6_c7_angle_degrees": 30, "relative_energy_kj_per_mol": 11}
{"c4_c5_c6_c7_angle_degrees": 60, "relative_energy_kj_per_mol": 5}
{"c4_c5_c6_c7_angle_degrees": 90, "relative_energy_kj_per_mol": 1}
{"c4_c5_c6_c7_angle_degrees": 120, "relative_energy_kj_per_mol": 0}
{"c4_c5_c6_c7_angle_degrees": 150, "relative_energy_kj_per_mol": 1}
{"c4_c5_c6_c7_angle_degrees": 180, "relative_energy_kj_per_mol": 7}